# Conformers (computed, gas phase, atoms numbered as in the SMILES, hydrogens last, ±0.004 eV)

## C[C@H](CC[C@H]1CCCC[C@H]2CC[C@H]2C1)OC1OCCO1

conformer: shape, ΔE (eV)
1: C1-C2-C3-C4 -62°; C2-C3-C4-C5 -159°; C3-C4-C5-C6 171°; C1-C2-O15-C16 -165°; C2-O15-C16-O17 -85°, 0.000
2: C1-C2-C3-C4 -63°; C2-C3-C4-C5 -162°; C3-C4-C5-C6 169°; C1-C2-O15-C16 -166°; C2-O15-C16-O17 -86°, 0.001
3: C1-C2-C3-C4 64°; C2-C3-C4-C5 163°; C3-C4-C5-C6 59°; C1-C2-O15-C16 -154°; C2-O15-C16-O17 -176°, 0.028
4: C1-C2-C3-C4 176°; C2-C3-C4-C5 -176°; C3-C4-C5-C6 170°; C1-C2-O15-C16 -91°; C2-O15-C16-O17 176°, 0.047
5: C1-C2-C3-C4 64°; C2-C3-C4-C5 166°; C3-C4-C5-C6 56°; C1-C2-O15-C16 -133°; C2-O15-C16-O17 -58°, 0.093

## C[C@H](CC[C@H]1CCCC[C@H]2CC[C@@H]2C1)OC1OCCO1

1: C1-C2-C3-C4 179°; C2-C3-C4-C5 180°; C3-C4-C5-C6 54°; C1-C2-O15-C16 -83°; C2-O15-C16-O17 176°, 0.000
2: C1-C2-C3-C4 -61°; C2-C3-C4-C5 -171°; C3-C4-C5-C6 65°; C1-C2-O15-C16 -160°; C2-O15-C16-O17 158°, 0.008
3: C1-C2-C3-C4 177°; C2-C3-C4-C5 174°; C3-C4-C5-C6 55°; C1-C2-O15-C16 -103°; C2-O15-C16-O17 -64°, 0.013
4: C1-C2-C3-C4 175°; C2-C3-C4-C5 -66°; C3-C4-C5-C6 166°; C1-C2-O15-C16 -108°; C2-O15-C16-O17 -66°, 0.021
5: C1-C2-C3-C4 60°; C2-C3-C4-C5 61°; C3-C4-C5-C6 62°; C1-C2-O15-C16 -95°; C2-O15-C16-O17 -168°, 0.026

## C[C@H](CC[C@H]1CCCC[C@@H]2CC[C@H]2C1)OC1OCCO1

1: C1-C2-C3-C4 178°; C2-C3-C4-C5 -176°; C3-C4-C5-C6 70°; C1-C2-O15-C16 -85°; C2-O15-C16-O17 -71°, 0.000
2: C1-C2-C3-C4 165°; C2-C3-C4-C5 69°; C3-C4-C5-C6 63°; C1-C2-O15-C16 -88°; C2-O15-C16-O17 82°, 0.001
3: C1-C2-C3-C4 176°; C2-C3-C4-C5 -174°; C3-C4-C5-C6 178°; C1-C2-O15-C16 -97°; C2-O15-C16-O17 73°, 0.020
4: C1-C2-C3-C4 -60°; C2-C3-C4-C5 -164°; C3-C4-C5-C6 69°; C1-C2-O15-C16 -145°; C2-O15-C16-O17 59°, 0.037
5: C1-C2-C3-C4 71°; C2-C3-C4-C5 -179°; C3-C4-C5-C6 70°; C1-C2-O15-C16 -148°; C2-O15-C16-O17 -169°, 0.042